Distorted molecules: calculated positions (Å), displacements from the relaxed shape (Å), forces (eV/Å, ±0.009) and work on the way back, half of force times distance (eV); atoms in the order of the SMILES, hydrogens last

C=C(C)/C=C/OC(F)(F)F

C1: at (-1.693, -2.075, 1.013); moved by (0.000, 0.000, 0.000); force (0.020, 0.036, -0.048); work (0.000)
C2: at (-0.768, -1.118, 0.852); moved by (0.000, 0.000, 0.000); force (-0.056, -0.064, 0.033); work (0.000)
C3: at (0.164, -0.729, 1.961); moved by (0.000, 0.000, 0.000); force (-0.002, 0.001, -0.022); work (0.000)
C4: at (-0.654, -0.432, -0.430); moved by (0.000, 0.000, 0.000); force (0.096, -0.086, 0.369); work (0.000)
C5: at (0.237, 0.528, -0.669); moved by (0.000, 0.000, 0.000); force (-1.557, -1.861, 0.848); work (0.000)
O6: at (0.269, 1.124, -1.921); moved by (0.000, 0.000, 0.000); force (-0.345, -1.532, 2.683); work (0.000)
C7: at (1.226, 1.946, -1.714); moved by (0.029, -0.138, 0.369); force (0.084, 5.157, -11.343); work (2.447)
F8: at (2.436, 1.626, -1.893); moved by (0.000, 0.000, 0.000); force (1.656, -1.421, 2.528); work (0.000)
F9: at (1.027, 3.099, -1.233); moved by (0.000, 0.000, 0.000); force (-0.039, 0.353, 3.325); work (0.000)
F10: at (1.100, 2.543, -3.313); moved by (0.000, 0.000, 0.000); force (0.063, -0.538, 1.335); work (0.000)
H11: at (-1.798, -2.599, 1.952); moved by (0.000, 0.000, 0.000); force (0.000, 0.001, -0.001); work (0.000)
H12: at (-2.360, -2.350, 0.207); moved by (0.000, 0.000, 0.000); force (0.004, 0.003, 0.007); work (0.000)
H13: at (-0.032, -1.322, 2.850); moved by (0.000, 0.000, 0.000); force (0.011, 0.016, -0.006); work (0.000)
H14: at (1.204, -0.881, 1.670); moved by (0.000, 0.000, 0.000); force (0.011, -0.013, 0.006); work (0.000)
H15: at (0.046, 0.325, 2.219); moved by (0.000, 0.000, 0.000); force (-0.009, 0.010, 0.014); work (0.000)
H16: at (-1.329, -0.721, -1.226); moved by (0.000, 0.000, 0.000); force (0.030, 0.044, -0.025); work (0.000)
H17: at (0.956, 0.899, 0.045); moved by (0.000, 0.000, 0.000); force (0.033, -0.104, 0.296); work (0.000)

Sum of the work: 2.447 eV. Energy above the relaxed shape: 3.118 eV

P/C=C\c1ccc(Cl)cc1

P1: at (-0.870, -0.549, 2.943); moved by (-0.037, -0.006, -0.032); force (0.172, 0.486, 1.226); work (0.024)
C2: at (-1.964, -0.678, 1.524); moved by (-0.010, -0.021, -0.027); force (0.462, 0.332, 3.427); work (0.052)
C3: at (-1.655, -0.535, 0.298); moved by (0.029, -0.021, 0.055); force (0.069, 0.490, -7.123); work (0.200)
C4: at (-0.359, -0.211, -0.460); moved by (0.037, -0.032, -0.087); force (-1.149, -2.927, 7.456); work (0.299)
C5: at (0.824, -0.621, 0.199); moved by (-0.003, -0.005, 0.054); force (1.259, 1.972, -4.307); work (0.123)
C6: at (2.037, -0.294, -0.444); moved by (0.010, -0.017, 0.022); force (-4.688, 1.043, -1.989); work (0.054)
C7: at (1.995, 0.391, -1.676); moved by (-0.014, -0.116, -0.065); force (0.009, 1.064, 0.780); work (0.087)
Cl8: at (3.531, 0.913, -2.364); moved by (0.030, -0.024, 0.012); force (-0.608, -0.389, -0.024); work (0.005)
C9: at (0.784, 0.916, -2.162); moved by (-0.025, -0.025, -0.001); force (2.157, 0.266, -0.621); work (0.030)
C10: at (-0.347, 0.634, -1.446); moved by (0.034, 0.046, 0.097); force (-3.367, 2.458, -5.611); work (0.273)
H11: at (-1.695, 0.276, 3.810); moved by (0.003, 0.052, 0.025); force (0.304, -0.510, -0.593); work (0.020)
H12: at (-0.029, 0.538, 2.571); moved by (0.026, -0.015, 0.023); force (-0.241, -0.226, -0.126); work (0.003)
H13: at (-2.967, -0.883, 1.755); moved by (0.004, 0.041, -0.060); force (-1.175, -0.355, 0.363); work (0.021)
H14: at (-2.495, -0.640, -0.471); moved by (0.017, -0.019, -0.021); force (0.926, 0.081, 1.134); work (0.005)
H15: at (0.884, -1.231, 1.008); moved by (0.036, 0.026, -0.007); force (-0.293, -1.557, 2.273); work (0.033)
H16: at (2.891, -0.633, -0.095); moved by (-0.078, -0.009, -0.027); force (4.069, -1.364, 1.668); work (0.175)
H17: at (0.769, 1.535, -3.067); moved by (-0.044, -0.007, -0.009); force (0.033, -0.333, 0.534); work (0.002)
H18: at (-1.359, 0.955, -1.976); moved by (-0.040, 0.035, -0.005); force (2.063, -0.530, 1.534); work (0.054)

Sum of the work: 1.460 eV. Energy above the relaxed shape: 1.447 eV